Bond strengths (computed, gas phase, 298.15 K, ±0.5 kcal/mol):

CC(CC[N+](=O)[O-])S(C)(=O)=O:

bond	radicals formed	bond dissociation enthalpy (kcal/mol)
C-C	[CH3] + CS(=O)(=O)[CH]CC[N+](=O)[O-]	89.7
C-C	C[CH]S(C)(=O)=O + [CH2]C[N+](=O)[O-]	90.6
C-C	[CH2]C(C)S(C)(=O)=O + [CH2][N+](=O)[O-]	89.4
C-S	C[CH]CC[N+](=O)[O-] + C[S](=O)=O	70.8
C-S	CC(CC[N+](=O)[O-])[S](=O)=O + [CH3]	72.1
C-H	[CH2]C(CC[N+](=O)[O-])S(C)(=O)=O + [H]	101.6
C-H	C[C](CC[N+](=O)[O-])S(C)(=O)=O + [H]	95.5
C-H	CC([CH]C[N+](=O)[O-])S(C)(=O)=O + [H]	98.5
C-H	CC(C[CH][N+](=O)[O-])S(C)(=O)=O + [H]	96.9
C-H	[CH2]S(=O)(=O)C(C)CC[N+](=O)[O-] + [H]	104.5
C-N	[CH2]CC(C)S(C)(=O)=O + O=[N+][O-]	61.9

CC(CC[N+](=O)[O-])[N+](=O)[O-]:

bond	radicals formed	bond dissociation enthalpy (kcal/mol)
C-C	[CH3] + O=[N+]([O-])[CH]CC[N+](=O)[O-]	88.1
C-C	C[CH][N+](=O)[O-] + [CH2]C[N+](=O)[O-]	86.7
C-C	[CH2]C(C)[N+](=O)[O-] + [CH2][N+](=O)[O-]	90.7
C-H	[CH2]C(CC[N+](=O)[O-])[N+](=O)[O-] + [H]	103.2
C-H	C[C](CC[N+](=O)[O-])[N+](=O)[O-] + [H]	93.2
C-H	CC([CH]C[N+](=O)[O-])[N+](=O)[O-] + [H]	100.7
C-H	CC(C[CH][N+](=O)[O-])[N+](=O)[O-] + [H]	96.5
C-N	[CH2]CC(C)[N+](=O)[O-] + O=[N+][O-]	60.6
C-N	C[CH]CC[N+](=O)[O-] + O=[N+][O-]	61.2